# Heats of reaction, computed (isolated molecules, 298.15 K, machine-learned potential, ±0.6 kcal/mol)

reaction: type | heat of reaction (kcal/mol) | Gibbs energy of reaction (kcal/mol)
C=CCC(O)CC(=O)O + CO ⇌ C=CCC(O)CC(=O)OC + O: esterification with methanol | -5.2 | -4.0
O=C(CCO)NCCl + ClCl ⇌ O=C(NCCl)C(Cl)CO + Cl: chlorination of a saturated carbon | -28.1 | -27.2